# Calculated geometry (isolated molecules, Å, at the energy minimum)

## COC(=N)CN(C)C, C5H12N2O

Rotational constants (GHz): 4.938, 1.040, 0.987

20
COC(=N)CN(C)C C5H12N2O
H 0.3122 1.0059 -1.4018
N -0.7139 -0.7378 -0.9250
C -1.6188 -1.2319 0.1019
C -1.4156 -0.6120 -2.1905
H -2.2479 0.1057 -2.1384
H 2.3109 2.4839 2.4926
H -1.0898 -1.3290 1.0478
C 2.2585 1.4837 2.0770
H -0.8866 1.2310 -0.1315
H -1.8202 -1.5811 -2.4766
C 0.9529 0.3548 0.5004
H 2.0538 0.7512 2.8538
H -1.9944 -2.2122 -0.1853
H -0.7242 -0.2845 -2.9646
O 1.1908 1.5180 1.1311
H 3.1922 1.2188 1.5861
H 1.2508 -1.4359 0.1472
N 1.6032 -0.7004 0.7562
H -2.4765 -0.5583 0.2482
C -0.1378 0.5303 -0.5286

## C#C[C@@]1(C)CC[C@@H](COc2ccccn2)C1, C14H17NO

Rotational constants (GHz): 1.245, 0.242, 0.236

33
C#C[C@@]1(C)CC[C@@H](COc2ccccn2)C1 C14H17NO
C -0.8180 2.1129 1.2655
C -1.0326 -0.0974 0.0914
C -1.9398 -4.0133 -2.7077
C -1.1371 -2.3020 -0.7600
C -0.8014 -3.6584 -0.6314
C -1.2134 -4.5185 -1.6247
C 1.1083 0.5834 1.2951
H -2.2815 -4.6547 -3.5055
H 1.5148 -0.1604 0.6113
H -0.6147 0.2812 -0.8424
C 0.4686 2.8563 1.6157
H 2.9900 2.1871 2.5639
C -2.2130 -2.6611 -2.7298
O -0.7219 -1.4885 0.2280
H 1.4723 0.3453 2.2959
C 1.5201 2.3962 -1.6955
H 0.4772 3.8938 1.2851
H -2.1154 0.0304 0.0536
H 3.2463 3.3544 1.2568
H -0.2384 -3.9887 0.2282
H 0.6379 2.8380 2.6954
H -0.8189 0.1358 2.1839
H -0.9757 -5.5711 -1.5649
N -1.8218 -1.8027 -1.7718
H 3.7078 1.6667 1.0320
C -0.4349 0.6150 1.2827
C 2.9674 2.3260 1.4828
C 1.5713 2.0141 0.9525
C 1.5396 2.2218 -0.5018
H 1.5043 2.5442 -2.7466
H -1.6358 2.3396 1.9467
H -1.1386 2.3987 0.2614
H -2.7730 -2.2240 -3.5459

## O=C(O[C@@H]1C[C@@H]2CCS[C@@]23CCO[C@@H]3C1)[C@@H]1C[C@@H](S)SC[C@@H]1Cl, C16H23ClO3S3

Rotational constants (GHz): 0.350, 0.096, 0.080

46
O=C(O[C@@H]1C[C@@H]2CCS[C@@]23CCO[C@@H]3C1)[C@@H]1C[C@@H](S)SC[C@@H]1Cl C16H23ClO3S3
S -4.7502 -2.7637 0.4824
S -5.6567 -0.2846 -0.8034
H -5.6555 -2.3423 1.3756
H 2.1246 -0.8591 -1.8473
H 2.7205 1.5731 -1.1008
H 0.6082 -1.0624 0.7993
H 3.3958 -3.3554 1.3096
O -1.9147 0.5916 -1.3526
H 5.7320 0.8954 0.8507
C -4.8553 1.2836 -1.2253
C -3.1367 1.0864 0.6769
C 2.6766 -2.5805 1.0579
H -5.0032 2.1144 0.7389
H 1.5483 1.2255 1.6796
H 1.6321 -3.1764 -0.7541
C 3.1746 -0.2173 -0.0839
C -3.6544 -0.3014 1.0995
H 3.3347 -2.7838 -0.9897
C 2.4304 -2.4973 -0.4521
H -2.8217 1.6152 1.5750
O -0.7959 1.0712 0.5398
Cl -3.5522 3.5190 -0.4414
S 3.3269 -0.9562 1.5922
H 1.3244 2.6428 0.6351
C 4.5631 -0.0996 -0.7121
H -0.0593 -1.1332 -0.8331
H -3.4848 -1.2925 -0.8171
H -5.6456 1.9285 -1.6051
C 2.8246 1.2610 -0.0471
H -2.8361 -0.8603 1.5580
O 3.9675 1.8802 0.5042
C 1.5268 1.5726 0.6471
H 4.4647 0.0738 -1.7862
H 0.3703 1.2466 -1.1459
C -1.9069 0.9056 -0.1866
H -4.1125 1.1301 -2.0028
H 5.6718 1.7972 -0.6780
H 5.1929 -0.9695 -0.5472
C 5.1071 1.1558 -0.0017
H 1.7560 -2.7784 1.6034
C 0.7100 -0.6703 -0.2146
C 2.0955 -1.0435 -0.7695
C -4.2370 -1.1155 -0.0471
H -4.4292 -0.1698 1.8574
C -4.2279 1.9119 0.0025
C 0.4566 0.8313 -0.1405

## N#Cc1ccc(/C=C\COc2ccccc2)cc1, C16H13NO

Rotational constants (GHz): 0.675, 0.210, 0.172

31
N#Cc1ccc(/C=C\COc2ccccc2)cc1 C16H13NO
C 1.7939 2.8596 0.3813
C 0.1712 -1.5983 -2.3710
C -0.6745 -3.5273 -1.0802
C -0.6266 -3.5785 1.3220
H -1.0033 0.3393 -0.8987
C -0.3541 0.7624 -1.6691
H 2.6207 4.2859 1.7367
C -0.9535 -4.1840 0.1068
C -0.0852 -2.2580 -1.0821
C 1.7124 3.8716 1.3226
C 0.4714 4.3562 1.7345
H 0.7729 -0.7225 0.1561
H -1.5306 2.3880 -0.1662
C -0.0100 -2.3267 1.3365
H -0.9030 1.5501 -2.1907
C 0.0796 -0.2889 -2.6384
H 2.7463 2.4724 0.0489
H 0.2593 -1.8741 2.2797
H -1.4185 -5.1589 0.1016
H -0.9249 -3.9969 -2.0220
H 0.4099 5.1450 2.4696
C -0.6822 3.8142 1.1905
H 0.4354 -2.2619 -3.1865
C 0.6270 2.3179 -0.1608
C -0.6175 2.7933 0.2407
O 0.8141 1.3178 -1.0705
H -1.6507 4.1806 1.5000
C -0.9125 -4.2522 2.5554
H 0.3171 0.0456 -3.6396
N -1.1462 -4.7964 3.5507
C 0.2623 -1.6754 0.1423